**Electron affinities of radicals (computed, isolated molecules, 298.15 K, ±0.02 eV)**

| radical | anion | electron affinity (eV) |
| --- | --- | --- |
| CC#CCO[CH]C(C)=O | CC#CCO[CH-]C(C)=O | 1.536 |
| [CH2]C(=O)COCC#CC | [CH2-]C(=O)COCC#CC | 1.985 |
| C=CCOC[S] | C=CCOC[S-] | 2.285 |
| [CH2]C(=O)CCOCC(F)F | [CH2-]C(=O)CCOCC(F)F | 2.295 |
| [CH2]C(=O)CCOCC(F)(F)F | [CH2-]C(=O)CCOCC(F)(F)F | 2.317 |
| CC(=O)[CH]COCC(F)F | CC(=O)[CH-]COCC(F)F | 2.330 |
| CC(=O)[CH]COCC(F)(F)F | CC(=O)[CH-]COCC(F)(F)F | 2.477 |